## Enthalpies of homolysis (calculated, gas phase, 298.15 K, machine-learned potential, ±2 kJ/mol)

### O=S(=O)(NCCl)c1cccc(C(F)(F)F)c1

| bond | radicals formed | enthalpy of homolysis (kJ/mol) |
| --- | --- | --- |
| N-S | O=[S](=O)c1cccc(C(F)(F)F)c1 + [NH]CCl | 312.2 |
| C-N | [NH]S(=O)(=O)c1cccc(C(F)(F)F)c1 + [CH2]Cl | 372.4 |
| C-Cl | [CH2]NS(=O)(=O)c1cccc(C(F)(F)F)c1 + [Cl] | 336.4 |
| C-S | O=[S](=O)NCCl + FC(F)(F)c1c[c]ccc1 | 355.5 |
| C-C | O=S(=O)(NCCl)c1c[c]ccc1 + F[C](F)F | 459.0 |
| C-F | O=S(=O)(NCCl)c1cccc([C](F)F)c1 + [F] | 496.0 |
| N-H | O=S(=O)([N]CCl)c1cccc(C(F)(F)F)c1 + [H] | 441.6 |
| C-H | O=S(=O)(N[CH]Cl)c1cccc(C(F)(F)F)c1 + [H] | 402.4 |
| C-H | O=S(=O)(NCCl)c1[c]ccc(C(F)(F)F)c1 + [H] | 480.0 |
| C-H | O=S(=O)(NCCl)c1c[c]cc(C(F)(F)F)c1 + [H] | 476.7 |
| C-H | O=S(=O)(NCCl)c1cc[c]c(C(F)(F)F)c1 + [H] | 479.4 |
| C-H | O=S(=O)(NCCl)c1[c]c(C(F)(F)F)ccc1 + [H] | 484.2 |

### O=S(=O)(NCCl)c1cccc(CO)c1

| bond | radicals formed | enthalpy of homolysis (kJ/mol) |
| --- | --- | --- |
| N-S | O=[S](=O)c1cccc(CO)c1 + [NH]CCl | 307.5 |
| C-N | [NH]S(=O)(=O)c1cccc(CO)c1 + [CH2]Cl | 368.7 |
| C-Cl | [CH2]NS(=O)(=O)c1cccc(CO)c1 + [Cl] | 335.6 |
| C-S | O=[S](=O)NCCl + OCc1c[c]ccc1 | 356.6 |
| C-C | O=S(=O)(NCCl)c1c[c]ccc1 + [CH2]O | 415.2 |
| C-O | [CH2]c1cccc(S(=O)(=O)NCCl)c1 + [OH] | 338.4 |
| N-H | O=S(=O)([N]CCl)c1cccc(CO)c1 + [H] | 437.0 |
| C-H | O=S(=O)(N[CH]Cl)c1cccc(CO)c1 + [H] | 400.4 |
| C-H | O=S(=O)(NCCl)c1[c]ccc(CO)c1 + [H] | 479.8 |
| C-H | O=S(=O)(NCCl)c1c[c]cc(CO)c1 + [H] | 473.3 |
| C-H | O=S(=O)(NCCl)c1cc[c]c(CO)c1 + [H] | 472.4 |
| C-H | O=S(=O)(NCCl)c1cccc([CH]O)c1 + [H] | 344.5 |
| O-H | [O]Cc1cccc(S(=O)(=O)NCCl)c1 + [H] | 438.4 |
| C-H | O=S(=O)(NCCl)c1[c]c(CO)ccc1 + [H] | 476.5 |

### O=S(=O)(NCCl)c1cccc(F)c1

| bond | radicals formed | enthalpy of homolysis (kJ/mol) |
| --- | --- | --- |
| N-S | O=[S](=O)c1cccc(F)c1 + [NH]CCl | 310.8 |
| C-N | [NH]S(=O)(=O)c1cccc(F)c1 + [CH2]Cl | 371.6 |
| C-Cl | [CH2]NS(=O)(=O)c1cccc(F)c1 + [Cl] | 336.0 |
| C-S | O=[S](=O)NCCl + Fc1c[c]ccc1 | 355.4 |
| C-F | O=S(=O)(NCCl)c1c[c]ccc1 + [F] | 527.6 |
| N-H | O=S(=O)([N]CCl)c1cccc(F)c1 + [H] | 440.5 |
| C-H | O=S(=O)(N[CH]Cl)c1cccc(F)c1 + [H] | 401.6 |
| C-H | O=S(=O)(NCCl)c1[c]ccc(F)c1 + [H] | 482.0 |
| C-H | O=S(=O)(NCCl)c1c[c]cc(F)c1 + [H] | 475.3 |
| C-H | O=S(=O)(NCCl)c1cc[c]c(F)c1 + [H] | 484.0 |
| C-H | O=S(=O)(NCCl)c1[c]c(F)ccc1 + [H] | 491.2 |

### O=S(=O)(NCCl)c1cccc(O)c1

| bond | radicals formed | enthalpy of homolysis (kJ/mol) |
| --- | --- | --- |
| N-S | O=[S](=O)c1cccc(O)c1 + [NH]CCl | 308.8 |
| C-N | [NH]S(=O)(=O)c1cccc(O)c1 + [CH2]Cl | 380.1 |
| C-Cl | [CH2]NS(=O)(=O)c1cccc(O)c1 + [Cl] | 335.9 |
| C-S | O=[S](=O)NCCl + Oc1c[c]ccc1 | 358.3 |
| C-O | O=S(=O)(NCCl)c1c[c]ccc1 + [OH] | 468.2 |
| N-H | O=S(=O)([N]CCl)c1cccc(O)c1 + [H] | 438.8 |
| C-H | O=S(=O)(N[CH]Cl)c1cccc(O)c1 + [H] | 401.8 |
| C-H | O=S(=O)(NCCl)c1[c]ccc(O)c1 + [H] | 484.4 |
| C-H | O=S(=O)(NCCl)c1c[c]cc(O)c1 + [H] | 474.2 |
| C-H | O=S(=O)(NCCl)c1cc[c]c(O)c1 + [H] | 476.3 |
| O-H | [O]c1cccc(S(=O)(=O)NCCl)c1 + [H] | 375.0 |
| C-H | O=S(=O)(NCCl)c1[c]c(O)ccc1 + [H] | 481.0 |